Calculated reaction enthalpies from bond strengths (isolated molecules, 298.15 K, bond dissociation enthalpies in kcal/mol, ±0.6 kcal/mol)

CC(C)c1cccc(C(=O)OCCO)c1 + Cl → CCl + CCc1cccc(C(=O)OCCO)c1: ΔH 8.6 kcal/mol
  broken: C-C in CC(C)c1cccc(C(=O)OCCO)c1 76.9, Cl-H in Cl 103.0
  formed: C-Cl in CCl 83.6, C-H in CCc1cccc(C(=O)OCCO)c1 87.7

CC(=O)c1ccc(C)cn1 + ClCl → Cl + CC(=O)c1ccc(CCl)cn1: ΔH -26.1 kcal/mol
  broken: H-C in CC(=O)c1ccc(C)cn1 89.1, Cl-Cl in ClCl 57.8
  formed: H-Cl in Cl 103.0, C-Cl in CC(=O)c1ccc(CCl)cn1 70.0